Bond strengths (calculated, isolated molecules, 298.15 K, some bonds left out, ±1.8 kJ/mol)

[O-][O+]=CC(F)(F)F

{"bond": "C-H", "radicals_formed": "[O-][O+]=[C]C(F)(F)F + [H]", "bond_dissociation_enthalpy_kj_per_mol": 476.1}
{"bond": "C-F", "radicals_formed": "[O-][O+]=C[C](F)F + [F]", "bond_dissociation_enthalpy_kj_per_mol": 372.6}

[O-][O+]=CC1CO1

{"bond": "C-H", "radicals_formed": "[O-][O+]=CC1[CH]O1 + [H]", "bond_dissociation_enthalpy_kj_per_mol": 434.8}
{"bond": "C-H", "radicals_formed": "[O-][O+]=C[C]1CO1 + [H]", "bond_dissociation_enthalpy_kj_per_mol": 313.1}

[O-][O+]=CCO

{"bond": "O-H", "radicals_formed": "[O]CC=[O+][O-] + [H]", "bond_dissociation_enthalpy_kj_per_mol": 452.2}
{"bond": "C-O", "radicals_formed": "[CH2]C=[O+][O-] + [OH]", "bond_dissociation_enthalpy_kj_per_mol": 251.8}
{"bond": "C-H", "radicals_formed": "[O-][O+]=C[CH]O + [H]", "bond_dissociation_enthalpy_kj_per_mol": 247.5}

[O-][O+]=CCc1ccccc1

{"bond": "C-H", "radicals_formed": "[O-][O+]=CCc1cc[c]cc1 + [H]", "bond_dissociation_enthalpy_kj_per_mol": 473.2}
{"bond": "C-H", "radicals_formed": "[O-][O+]=CCc1c[c]ccc1 + [H]", "bond_dissociation_enthalpy_kj_per_mol": 472.3}
{"bond": "C-H", "radicals_formed": "[O-][O+]=CCc1[c]cccc1 + [H]", "bond_dissociation_enthalpy_kj_per_mol": 471.6}
{"bond": "C-H", "radicals_formed": "[O-][O+]=[C]Cc1ccccc1 + [H]", "bond_dissociation_enthalpy_kj_per_mol": 454.3}
{"bond": "C-C", "radicals_formed": "[CH2]C=[O+][O-] + [c]1ccccc1", "bond_dissociation_enthalpy_kj_per_mol": 288.6}
{"bond": "C-H", "radicals_formed": "[O-][O+]=C[CH]c1ccccc1 + [H]", "bond_dissociation_enthalpy_kj_per_mol": 268.3}